Computed bond lengths and angles of CC(C)C/C(O)=C\c1ccncc1 (isolated molecules, atoms numbered as in the SMILES, hydrogens last)

bond: length (Å)
C1-C2: 1.523
C2-C3: 1.523
C2-C4: 1.534
C4-C5: 1.493
C5-O6: 1.366
C5=C7: 1.343
C7-C8: 1.467
C8:C9: 1.397
C9:C10: 1.387
C10:N11: 1.336
N11:C12: 1.335
C12:C13: 1.389
C13:C8: 1.397

angle: value (degrees)
C1-C2-C3: 110.9
C1-C2-C4: 110.9
C3-C2-C4: 109.4
C2-C4-C5: 112.9
C4-C5-O6: 110.7
C4-C5-C7: 127.8
O6-C5-C7: 121.4
C5-C7-C8: 127.0
C7-C8-C9: 119.7
C7-C8-C13: 123.9
C9-C8-C13: 116.4
C8-C9-C10: 119.7
C9-C10-N11: 124.0
C10-N11-C12: 116.2